Enthalpies of isomers, calculated (isolated molecules, 298.15 K):

C9H13NO2 (±0.9 kJ/mol)

isomer                 enthalpy above the lowest of these (kJ/mol)
CC(C)/C(Cc1ccco1)=N\O  0.1
CC(C)/C(Cc1ccco1)=N/O  0.0

C12H14ClN3 (±1.1 kJ/mol)

isomer                               enthalpy above the lowest of these (kJ/mol)
C#C[C@@H]1CCC[C@@](Cl)(Cc2cncnn2)C1  12.8
C#C[C@@H]1CCC[C@](Cl)(Cc2cncnn2)C1   0.0

C10H19NO (±0.9 kJ/mol)

isomer                           enthalpy above the lowest of these (kJ/mol)
CCO[C@@H]1CC[C@@H]2CCN[C@@H]2C1  5.0
CCO[C@@H]1CC[C@H]2CCN[C@@H]2C1   4.6
CCO[C@@H]1CC[C@@H]2CCN[C@H]2C1   4.4
CCO[C@@H]1CC[C@H]2CCN[C@H]2C1    0.0

C7H12N6O4S2 (±1.2 kJ/mol)

isomer                                         enthalpy above the lowest of these (kJ/mol)
NS(=O)(=O)[C@@]1(O)CC[C@@H](NC(=O)Nc2nnsn2)C1  3.1
NS(=O)(=O)[C@@]1(O)CC[C@H](NC(=O)Nc2nnsn2)C1   0.0

C8H12O5S (±1 kJ/mol)

isomer                              enthalpy above the lowest of these (kJ/mol)
C=C[C@@H](OC/C=C/C(=O)O)S(C)(=O)=O  3.1
C=C[C@@H](OC/C=C\C(=O)O)S(C)(=O)=O  0.0

C6H8ClF3 (±0.8 kJ/mol)

isomer                         enthalpy above the lowest of these (kJ/mol)
FC(F)(F)[C@@H]1CC[C@H](Cl)C1   5.7
FC(F)(F)[C@@H]1CC[C@@H](Cl)C1  0.0

C9H15NO2 (±2 kJ/mol)

isomer                             enthalpy above the lowest of these (kJ/mol)
C=C/C=C(\C(=O)COC)N(C)C            321.9
COCc1cc(C(C)(C)C)on1               263.6
C=C/C=C(/COC)C(=O)N(C)C            249.8
CC(C)(C)c1cc(CCO)no1               208.7
CN(C)[C@@H]1C[C@H](C2CC2)OC1=O     206.9
CN(C)[C@@H]1C[C@@H](C2CC2)C(=O)O1  186.8
NCC(=O)CCC(=O)C1CCC1               186.0
CN(C)C(=O)CC(=O)C1CCC1             170.9
CN(C)C(=O)CCC(=O)C1CC1             162.2
C=CCC(=O)CCC(=O)N(C)C              147.1
CO[C@@]12CCC[C@@H]1C[C@@H]2C(N)=O  137.5
CC(=O)N1C[C@@H](C(C)C)CC1=O        0.0

C7H14ClNO2 (±0.9 kJ/mol)

isomer                       enthalpy above the lowest of these (kJ/mol)
C[C@@H](CCl)CCO[C@]1(O)CN1   1.4
C[C@@H](CCl)CCO[C@@]1(O)CN1  0.0